## Geometry, calculated (gas phase, Å, at the energy minimum)

26
C6H15NO3S
H 0.01 0.00 3.54
H 0.78 2.82 2.60
H 0.59 -1.07 -2.65
H -0.31 0.64 -0.12
O -1.27 -0.27 -2.20
H -0.82 2.13 2.35
C 0.81 0.84 1.73
C -1.44 0.34 -3.46
H -0.49 0.71 -3.85
H -0.81 -2.12 -3.00
C -0.40 -1.38 -2.30
O 1.94 -0.95 -0.58
H -0.97 -0.30 1.23
H 1.59 0.75 3.74
H 1.80 0.97 1.27
C 0.18 2.22 1.92
H 0.10 2.76 0.98
H -2.12 1.18 -3.32
C 0.98 0.14 3.07
S 0.77 -1.39 0.11
H -1.04 -2.49 -0.65
H -1.88 -0.35 -4.19
O 0.83 -2.39 1.13
H 1.45 -0.83 2.96
N -0.23 -2.02 -1.03
C -0.05 0.04 0.75
SMILES: COCNS(=O)(=O)CC(C)C

24
C10H11N3
H -0.42 3.47 2.98
N -0.20 2.99 2.13
C -0.28 -0.72 0.43
H 1.61 -2.10 -1.23
H 0.80 -0.94 -3.33
H 0.33 1.29 -2.16
C -0.31 -2.06 -0.26
C -0.75 -0.64 1.77
C 0.27 -0.88 -2.38
H 1.77 0.47 -1.61
H -0.80 -0.84 -2.61
C 0.55 -2.10 -1.51
C 0.68 0.39 -1.64
C 0.13 1.62 0.50
H -1.35 -2.30 -0.53
C -0.33 1.67 1.82
N 0.50 2.88 0.11
C 0.17 0.41 -0.23
H -1.14 0.57 3.51
H 0.36 -3.02 -2.06
N 0.30 3.69 1.09
C -0.78 0.54 2.49
H 0.00 -2.84 0.44
H -1.09 -1.55 2.25
SMILES: c1cc2[nH]nnc2c2c1CCCC2

20
C5H13NO
H -0.16 0.02 -2.41
O 0.05 -0.00 0.19
H -1.84 0.16 0.99
H 2.55 -0.81 2.19
C 2.08 -0.28 1.36
N 2.22 1.16 1.59
H 0.12 -0.31 2.23
H -1.63 0.42 -3.30
C -1.85 0.46 -1.15
H -1.64 1.53 -1.06
H -2.94 0.35 -1.17
C -1.24 -0.09 -2.42
H 0.50 -1.73 1.22
H 2.56 -0.63 0.43
H 3.19 1.43 1.56
H -1.47 -1.16 -2.53
H 1.75 1.65 0.83
H -1.53 -1.30 0.04
C -1.34 -0.22 0.09
C 0.62 -0.65 1.31
SMILES: CCCOCCN

19
C5H10BrNO2
H -0.21 4.08 0.34
C -0.67 3.17 -0.02
C 0.47 -0.18 0.92
H 1.58 -2.64 -1.04
O -0.07 2.10 0.66
H 2.40 -1.16 -0.55
H 1.46 0.18 1.20
H -1.31 -2.09 1.06
N 0.56 -1.51 0.37
O -0.65 0.73 -1.04
Br -2.56 3.30 0.42
H -0.61 3.04 -1.09
H 1.03 -1.08 -1.67
C -0.16 0.88 0.03
H -1.30 -1.69 -0.67
H -0.56 -3.19 -0.09
H -0.12 -0.21 1.84
C 1.43 -1.59 -0.79
C -0.72 -2.14 0.14
SMILES: CN(C)CC(=O)OCBr